**Computed enthalpies of isomers (isolated molecules, 298.15 K, machine-learned potential, ±0.2 kcal/mol)**

C15H21N3O4S

isomer: ΔH relative to the lowest isomer listed (kcal/mol)
C[C@H]1C[C@H](C)[C@]2(C)C[C@H](Sc3cnc([N+](=O)[O-])cn3)O[C@]2(O)C1: 0.0
C[C@H]1C[C@H](C)[C@]2(C)C[C@@H](Sc3cnc([N+](=O)[O-])cn3)O[C@]2(O)C1: 0.6
C[C@H]1C[C@H](C)[C@]2(C)C[C@H](Sc3cnc([N+](=O)[O-])cn3)O[C@@]2(O)C1: 2.8
C[C@H]1C[C@H](C)[C@]2(C)C[C@@H](Sc3cnc([N+](=O)[O-])cn3)O[C@@]2(O)C1: 4.4

C8H11F3O2

CC(C)CC(=O)/C=C/OC(F)(F)F: 0.0
CC(C)CC(=O)/C=C\OC(F)(F)F: 1.9

C8H16BNO3S

OB(O)CO[C@H]1C[C@H]2SCCC[C@@H]2N1: 0.0
OB(O)CO[C@H]1C[C@@H]2SCCC[C@H]2N1: 1.9
OB(O)CO[C@H]1C[C@@H]2SCCC[C@@H]2N1: 3.0
OB(O)CO[C@H]1C[C@H]2SCCC[C@H]2N1: 6.4